## Electron affinities of radicals (computed, gas phase, 298.15 K, ±2 kJ/mol)

radical: anion, electron affinity (kJ/mol)
- C1C[N]SC2CCCSC2C1: C1C[N-]SC2CCCSC2C1, 128
- C1C[N]c2n[nH]nc2C1: C1C[N-]c2n[nH]nc2C1, 143
- C1CNC2=N[N]N=C2C1: C1CNc2n[n-]nc2C1, 233
- C1C[N]c2nonc2C1: C1C[N-]c2nonc2C1, 202
- C1C[N]c2snnc2C1: C1C[N-]c2snnc2C1, 213